# Bonds broken and formed (computed, isolated molecules, 298.15 K, bond dissociation enthalpies in kJ/mol, from a machine-learned potential, ±2 kJ/mol)

CC(=O)OCCCCl + hydrogen peroxide, OO → water, O + CC(=O)OCCC(O)Cl
Broken: H-C in CC(=O)OCCCCl 410.0, O-O in hydrogen peroxide, OO 209.5
Formed: H-O in water, O 496.4, C-O in CC(=O)OCCC(O)Cl 406.4
ΔH = 619.5 - 902.8 = -283.3 kJ/mol